Relaxed molecules: calculated positions (Å); atoms in no particular order

atom x y z
H1 -0.272 0.065 -1.888
C2 0.198 1.041 0.652
N3 0.895 -1.965 -0.514
C4 -1.082 1.649 1.150
Cl5 -1.324 -1.847 -2.765
H6 1.192 -2.657 -1.183
H7 -1.953 1.205 0.662
C8 -0.409 -1.358 -0.276
C9 -0.979 -0.652 -1.482
H10 2.124 1.325 -0.164
H11 -1.918 -0.157 -1.250
H12 -1.101 2.722 0.975
C13 0.300 -0.447 0.790
C14 1.191 1.774 0.145
H15 1.093 2.847 0.060
C16 1.593 -1.150 0.333
H17 0.026 -0.756 1.800
H18 -1.195 1.470 2.220
H19 -1.140 -2.051 0.139
O20 2.762 -1.053 0.594

Bonds of each atom but hydrogen, with their lengths:
C2: C4 1.502, C13 1.498, C14 1.334
N3: H6 1.007, C8 1.458, C16 1.367
C4: C2 1.502, H7 1.093, H12 1.087, H18 1.091
Cl5: C9 1.787
C8: N3 1.458, C9 1.509, C13 1.571, H19 1.089
C9: H1 1.086, Cl5 1.787, C8 1.509, H11 1.087
C13: C2 1.498, C8 1.571, C16 1.541, H17 1.091
C14: C2 1.334, H10 1.081, H15 1.081
C16: N3 1.367, C13 1.541, O20 1.202
O20: C16 1.202

Double bonds: C2=C14, C16=O20

SMILES: C=C(C)[C@@H]1C(=O)N[C@@H]1CCl

Atoms in the order of the SMILES: C14, C2, C4, C13, C16, O20, N3, C8, C9, Cl5


atom x y z
C1 0.461 1.495 2.727
C2 -0.152 0.339 0.238
H3 0.666 -1.985 -1.052
C4 -0.422 -1.836 -2.947
C5 -0.574 1.634 0.553
F6 1.564 -0.492 3.308
Cl7 1.016 -1.950 -4.020
C8 0.864 0.211 2.402
H9 -1.122 -1.158 -3.426
C10 0.576 -0.382 1.191
H11 -0.600 3.209 2.008
C12 -0.027 -1.357 -1.598
C13 -0.480 -0.210 -1.081
H14 -0.844 -2.836 -2.919
H15 0.714 1.911 3.690
H16 0.915 -1.391 1.009
H17 -1.140 2.196 -0.177
C18 -0.268 2.205 1.783
H19 -1.147 0.398 -1.685

Bonds of each atom but hydrogen, with their lengths:
C1: C8 1.384, H15 1.079, C18 1.388
C2: C5 1.398, C10 1.399, C13 1.466
C4: Cl7 1.798, H9 1.086, C12 1.485, H14 1.086
C5: C2 1.398, H17 1.081, C18 1.390
F6: C8 1.344
Cl7: C4 1.798
C8: C1 1.384, F6 1.344, C10 1.379
C10: C2 1.399, C8 1.379, H16 1.080
C12: H3 1.083, C4 1.485, C13 1.337
C13: C2 1.466, C12 1.337, H19 1.086
C18: C1 1.388, C5 1.390, H11 1.081

Double bond: C12=C13
Aromatic bonds: C1:C8, C1:C18, C2:C5, C2:C10, C5:C18, C8:C10

SMILES: Fc1cccc(/C=C/CCl)c1

Atoms in the order of the SMILES: F6, C8, C1, C18, C5, C2, C13, C12, C4, Cl7, C10


atom x y z
H1 -0.730 -1.949 1.323
C2 -1.821 -0.726 -0.105
H3 2.068 2.453 -0.543
C4 -2.793 -1.838 -0.492
O5 3.688 -0.051 0.893
H6 4.733 2.102 0.963
H7 -1.898 1.436 0.148
C8 -1.274 -1.004 1.293
H9 1.575 -1.246 0.093
H10 -2.094 -1.067 2.009
H11 -0.601 -0.212 1.624
O12 0.244 1.464 -1.231
C13 0.397 0.306 -0.874
H14 -3.638 -1.863 0.199
H15 -0.250 -1.720 -1.202
C16 3.946 2.608 0.424
C17 2.859 1.957 -0.006
C18 -0.684 -0.719 -1.151
H19 -3.377 0.583 0.611
H20 -2.979 0.817 -1.096
H21 -2.305 -2.814 -0.465
H22 3.490 -0.983 1.015
H23 -1.111 -0.478 -2.126
H24 4.057 3.666 0.236
C25 2.661 0.533 0.226
C26 1.580 -0.190 -0.157
H27 -3.184 -1.681 -1.498
C28 -2.559 0.611 -0.110

Bonds of each atom but hydrogen, with their lengths:
C2: C4 1.527, C8 1.527, C18 1.545, C28 1.527
C4: C2 1.527, H14 1.092, H21 1.092, H27 1.091
O5: H22 0.961, C25 1.357
C8: H1 1.091, C2 1.527, H10 1.090, H11 1.091
O12: C13 1.221
C13: O12 1.221, C18 1.515, C26 1.470
C16: H6 1.080, C17 1.338, H24 1.080
C17: H3 1.077, C16 1.338, C25 1.456
C18: C2 1.545, C13 1.515, H15 1.092, H23 1.091
C25: O5 1.357, C17 1.456, C26 1.356
C26: H9 1.085, C13 1.470, C25 1.356
C28: C2 1.527, H7 1.088, H19 1.091, H20 1.091

Double bonds: O12=C13, C16=C17, C25=C26

SMILES: C=C/C(O)=C\C(=O)CC(C)(C)C

Atoms in the order of the SMILES: C16, C17, C25, O5, C26, C13, O12, C18, C2, C28, C8, C4